**Geometry, calculated (gas phase, Å, at the energy minimum)**

24
C8H14OSi
C 2.827 2.279 -0.394
H -1.557 -2.854 -0.796
C -2.123 -2.100 -0.249
H 0.992 -0.667 -2.598
H -2.686 1.055 0.557
C 0.695 1.190 -0.814
H -1.299 1.373 1.603
H -0.067 -1.919 2.319
H 1.024 -0.640 1.779
H 0.180 2.102 -0.533
O 0.557 -1.026 -1.820
Si -0.990 -0.747 0.348
C -0.163 0.031 -1.187
C 2.036 1.159 -0.778
C -1.956 0.591 1.222
H 2.559 0.247 -1.038
H 0.948 -2.165 0.895
H 4.130 4.035 0.215
H -2.624 -2.590 0.587
H -0.966 0.393 -1.844
H -2.892 -1.707 -0.915
C 0.354 -1.430 1.440
H -2.502 0.175 2.070
C 3.523 3.213 -0.072
SMILES: C#C/C=C/[C@@H](O)[Si](C)(C)C